**Isomers of C6H10 (computed, gas phase, 298.15 K, machine-learned potential, ±0.013 eV)**

| isomer | relative enthalpy (eV) |
| --- | --- |
| C1CC1C1CC1 | 1.332 |
| CC(C)C1C=C1 | 2.034 |
| C=CC(=C)CC | 0.531 |
| CC#CC(C)C | 0.996 |
| C1C[C@H]2CC[C@@H]12 | 1.258 |
| C=C(C)/C=C/C | 0.384 |
| C[C@@H]1C=CCC1 | 0.000 |
| CCC#CCC | 1.074 |